# Calculated vibrations (isolated molecules, harmonic)

## N[C@@]12CC[C@@H](Nc3cnncn3)C[C@H]1CO[C@H]2/C=N\O/C=N/O, C13H19N7O3

Frequencies (harmonic, cm-1): 18, 20, 36, 44, 52, 75, 87, 110, 124, 154, 178, 206, 211, 224, 255, 266, 287, 303, 305, 326, 335, 349, 370, 388, 396, 430, 449, 461, 472, 513, 539, 552, 566, 593, 640, 660, 680, 701, 750, 795, 796, 833, 863, 881, 898, 907, 915, 918, 924, 939, 974, 983, 990, 991, 1005, 1015, 1020, 1046, 1050, 1077, 1086, 1114, 1124, 1151, 1156, 1167, 1177, 1194, 1219, 1226, 1227, 1247, 1275, 1282, 1290, 1295, 1299, 1305, 1313, 1336, 1346, 1363, 1371, 1377, 1383, 1387, 1392, 1416, 1431, 1434, 1460, 1488, 1499, 1510, 1523, 1548, 1590, 1625, 1661, 1691, 1726, 3006, 3009, 3033, 3034, 3042, 3052, 3054, 3083, 3097, 3104, 3113, 3165, 3189, 3195, 3203, 3498, 3588, 3640, 3856
Zero-point energy: 894.8 kJ/mol
Entropy at 298.15 K (vibrations below 60 cm^-1 counted as 60): 633.9 J/(mol K)
Rotational constants (GHz): 0.507, 0.106, 0.093

## N[C@@]12CC[C@@H]1C[C@@H]2/C=N\O, C7H12N2O

Frequencies (harmonic, cm-1): 64, 79, 153, 212, 246, 302, 306, 368, 397, 412, 448, 558, 612, 632, 723, 751, 809, 842, 852, 884, 885, 916, 936, 957, 999, 1026, 1060, 1066, 1131, 1140, 1153, 1180, 1197, 1217, 1242, 1262, 1281, 1296, 1310, 1331, 1334, 1355, 1384, 1479, 1486, 1503, 1650, 1697, 3050, 3051, 3060, 3076, 3106, 3112, 3122, 3129, 3169, 3483, 3571, 3842
Zero-point energy: 495.8 kJ/mol
Entropy at 298.15 K (vibrations below 60 cm^-1 counted as 60): 398.2 J/(mol K)
Rotational constants (GHz): 2.044, 1.178, 1.069

## N[C@@]12CC[C@@H]1C[C@H]2/C=N\O, C7H12N2O

Frequencies (harmonic, cm-1): 72, 84, 157, 209, 242, 274, 328, 368, 376, 417, 447, 544, 613, 654, 720, 744, 812, 834, 855, 877, 887, 913, 930, 942, 996, 1032, 1050, 1084, 1111, 1135, 1168, 1196, 1201, 1238, 1245, 1256, 1279, 1300, 1314, 1325, 1339, 1348, 1389, 1478, 1485, 1500, 1654, 1698, 3044, 3053, 3064, 3070, 3102, 3108, 3113, 3130, 3175, 3487, 3576, 3844
Zero-point energy: 495.8 kJ/mol
Entropy at 298.15 K (vibrations below 60 cm^-1 counted as 60): 397.7 J/(mol K)
Rotational constants (GHz): 2.330, 1.073, 0.958